Tautomers, computed (isolated molecules, 298.15 K, ±0.018 eV):

| tautomer A | tautomer B | ΔH (A to B) (eV) | ΔG (A to B) (eV) |
| --- | --- | --- | --- |
| N#CC(N)CC=O | N#CC(N)C=CO | 0.239 | 0.251 |
| CC(=O)NC(C)(O)C#N | CC(O)=NC(C)(O)C#N | 0.559 | 0.593 |
| CC(=O)NC(C)(O)C#N | C=C(O)NC(C)(O)C#N | 1.093 | 1.130 |